Computed geometry (gas phase, Å, at the energy minimum)

25
C9H10O4S2
O -0.1678 3.4076 0.2335
H -1.4245 3.8213 2.0855
S -1.2528 0.7735 -1.2147
C -1.3574 -2.6911 -1.1223
H 0.3621 2.3843 -1.9563
H -0.7410 1.8380 -3.2394
C -0.1180 1.5207 -2.4059
S 0.3314 -2.1836 -1.1282
H 1.6678 -2.3127 1.2798
C -0.1303 0.3147 0.0820
C 0.8547 0.8292 2.2479
H 0.9925 1.5338 3.0557
O -1.1652 2.8947 2.1746
C -0.4206 2.6048 1.0912
C 0.0966 1.2041 1.1401
H -1.4141 -3.4902 -1.8590
H -1.9837 -1.8522 -1.4066
O 0.6282 -1.5608 -2.3834
C 0.4552 -0.9588 0.1674
C 1.2302 -1.3256 1.2636
C 1.4279 -0.4311 2.3070
H 0.5962 0.7764 -2.7430
H -1.6015 -3.0696 -0.1337
H 2.0228 -0.7196 3.1610
O 1.1113 -3.3077 -0.6967
SMILES: CSc1c(C(=O)O)cccc1S(C)(=O)=O

21
C9H9NO2
N -0.5980 0.7094 -1.0359
H -3.7482 -0.9742 0.5227
C 2.6688 -0.0138 1.3421
C 1.4838 -0.7112 1.4956
H -0.7768 1.3301 -1.8025
C 2.8184 0.9829 0.3623
C 1.7691 1.2940 -0.4835
H 3.7585 1.5113 0.2652
C 0.5797 0.5936 -0.3317
C -0.9288 -0.9043 0.5033
H -4.5078 -1.1159 -1.0822
H -3.1604 -2.1924 -0.6365
H 1.3885 -1.4745 2.2545
O -2.7008 -0.2280 -1.0996
H 2.6852 2.6495 -1.4632
C -1.4888 -0.1953 -0.5266
C 0.4133 -0.4063 0.6434
H -1.4011 -1.6754 1.0840
O 1.8150 2.2457 -1.4667
H 3.5070 -0.2351 1.9873
C -3.5768 -1.1902 -0.5321
SMILES: COc1cc2cccc(O)c2[nH]1

22
C7H9NO5
C -1.0166 0.2726 -0.4340
H 0.0225 2.1209 -0.1166
H -1.2315 -1.4796 0.7437
O -1.6232 0.1698 -1.4604
C -0.7813 1.5643 0.3575
C 1.2626 -1.1779 -1.2398
C -0.4381 1.0855 1.7620
C -0.4013 -0.8786 0.3721
O -1.9104 3.4775 -0.3080
H -1.3674 0.8792 2.2919
O 1.4244 0.0168 -1.2615
O 0.3607 -1.7731 -0.4316
C 0.3459 -0.2137 1.5228
C 1.9934 -2.1804 -2.0731
H 0.1290 1.8203 2.3259
H 1.3650 0.0109 1.2164
H 2.7379 -1.6725 -2.6746
N -1.9950 2.4227 0.2967
H 0.3773 -0.8415 2.4090
O -2.9994 1.9961 0.8477
H 2.4635 -2.9223 -1.4318
H 1.2822 -2.6970 -2.7143
SMILES: CC(=O)O[C@H]1CC[C@H]([N+](=O)[O-])C1=O

21
C8H9F3O
H -3.0287 -2.4065 2.9392
C -1.0227 -0.7961 0.2453
H -0.7900 0.7214 -2.0783
F 3.4412 0.1085 -0.7765
C 0.7881 1.2180 -0.7035
F 2.7868 0.4034 1.2572
H -2.5858 0.5225 -0.4010
C -1.5504 0.5998 -0.0699
H 1.4389 1.5876 -1.4949
C -1.7859 -1.4430 1.3086
H -1.0832 -1.4158 -0.6599
H 0.9379 1.8400 0.1801
C -0.6752 1.2554 -1.1308
H 1.1113 -0.8461 -1.2491
C -2.4524 -1.9508 2.1731
O 0.3396 -0.7386 0.6608
H -0.9926 2.2827 -1.3040
C 2.5856 -0.3262 0.1604
H -1.5349 1.1818 0.8526
C 1.1639 -0.2122 -0.3537
F 2.9085 -1.5857 0.4444
SMILES: C#C[C@H]1CCC[C@@H](C(F)(F)F)O1

18
C4H8ClNO3S
C -0.1600 0.4515 -0.2364
H -1.6811 -0.6331 -2.3624
O -1.1666 -1.1920 2.1893
C -1.2833 0.3261 -2.6890
H 0.1372 0.8519 2.4786
C 1.0768 0.2440 0.6145
H 1.6999 -0.0102 2.6653
H -0.8816 -0.3558 -0.1207
S 0.3597 0.5132 -1.9931
O 0.7180 -2.2155 2.5295
H -1.9156 1.1525 -2.3739
H 1.6048 -0.6309 0.2321
C 0.7805 0.0660 2.0953
H -1.1596 0.3337 -3.7686
Cl -0.9812 1.9778 0.1563
O 1.0657 -0.7671 -2.2263
H 1.7346 1.1074 0.5053
N 0.0518 -1.2196 2.3041
SMILES: C[S@](=O)[C@H](Cl)CC[N+](=O)[O-]